Computed conformers of CN[C@@]1(OC)[C@H]([Si](C)(C)C)CO[C@@]1(S)NN (gas phase, atoms numbered as in the SMILES, hydrogens last, from a machine-learned potential, ±0.004 eV)

conformer	shape	energy above the lowest (eV)
1	C1-N2-C3-O4 -57°; N2-C3-O4-C5 -55°; C3-C6-Si7-C8 -178°; O12-C13-S14-H36 51°; O12-C13-N15-N16 -49°	0.000
2	C1-N2-C3-O4 -57°; N2-C3-O4-C5 -42°; C3-C6-Si7-C8 -59°; O12-C13-S14-H36 53°; O12-C13-N15-N16 -173°	0.154
3	C1-N2-C3-O4 -172°; N2-C3-O4-C5 -53°; C3-C6-Si7-C8 64°; O12-C13-S14-H36 59°; O12-C13-N15-N16 -80°	0.165
4	C1-N2-C3-O4 -141°; N2-C3-O4-C5 -20°; C3-C6-Si7-C8 40°; O12-C13-S14-H36 -50°; O12-C13-N15-N16 -44°; hydrogen bond N16-H···O12 2.24 Å	0.171
5	C1-N2-C3-O4 -54°; N2-C3-O4-C5 -38°; C3-C6-Si7-C8 -144°; O12-C13-S14-H36 162°; O12-C13-N15-N16 -63°	0.239